**Conformers, calculated (gas phase, atoms numbered as in the SMILES, hydrogens last, ±0.4 kJ/mol)**

**CN(N[C@H](O)[C@]1(N(C)C)CCCNC1)c1nnncc1C(F)F**

conformer,shape,ΔE (kJ/mol)
1,C1-N2-N3-C4 49°; N2-N3-C4-O5 -85°; N3-C4-O5-H29 -149°; N3-C4-C6-N7 165°; C4-C6-N7-C8 70°; hydrogen bond O5-H···N7 1.91 Å,0.00
2,C1-N2-N3-C4 88°; N2-N3-C4-O5 -42°; N3-C4-O5-H29 76°; N3-C4-C6-N7 51°; C4-C6-N7-C8 75°; hydrogen bond N3-H···N7 2.17 Å,9.04
3,C1-N2-N3-C4 -100°; N2-N3-C4-O5 -161°; N3-C4-O5-H29 32°; N3-C4-C6-N7 37°; C4-C6-N7-C8 -149°; C4 on C6 equatorial; N7 on C6 axial,15.66
4,C1-N2-N3-C4 -146°; N2-N3-C4-O5 -56°; N3-C4-O5-H29 -145°; N3-C4-C6-N7 166°; C4-C6-N7-C8 66°; hydrogen bond N3-H···N16 2.17 Å; hydrogen bond O5-H···N7 1.94 Å,21.23
5,C1-N2-N3-C4 52°; N2-N3-C4-O5 -81°; N3-C4-O5-H29 -152°; N3-C4-C6-N7 172°; C4-C6-N7-C8 70°; hydrogen bond O5-H···N7 2.00 Å,22.66

**CN(NCc1cnsc1O)c1cc(S(C)(=O)=O)cc(Cl)n1**

conformer,shape,ΔE (kJ/mol)
1,C1-N2-N3-C4 -118°; N2-N3-C4-C5 77°; N3-C4-C5-C6 -142°; S8-C9-O10-H29 165°; C1-N2-C11-C12 17°,0.00
2,C1-N2-N3-C4 -117°; N2-N3-C4-C5 176°; N3-C4-C5-C6 143°; S8-C9-O10-H29 -164°; C1-N2-C11-C12 19°,2.40
3,C1-N2-N3-C4 -62°; N2-N3-C4-C5 -165°; N3-C4-C5-C6 -129°; S8-C9-O10-H29 171°; C1-N2-C11-C12 -19°; hydrogen bond O10-H···N21 2.00 Å,4.23
4,C1-N2-N3-C4 -120°; N2-N3-C4-C5 70°; N3-C4-C5-C6 102°; S8-C9-O10-H29 -157°; C1-N2-C11-C12 24°,10.91

**CN(O)[C@]1(O)C[C@H]2CNCCS[C@H]2[C@@H](CO)C[C@@H]1C(F)(F)F**

conformer,shape,ΔE (kJ/mol)
1,C1-N2-O3-H26 70°; C1-N2-C4-O5 -60°; N2-C4-O5-H27 -159°; C13-C14-C15-O16 -55°; C14-C15-O16-H42 -73°; hydrogen bond O3-H···O5 2.11 Å,0.00
2,C1-N2-O3-H26 127°; C1-N2-C4-O5 63°; N2-C4-O5-H27 56°; C13-C14-C15-O16 57°; C14-C15-O16-H42 -81°,4.05
3,C1-N2-O3-H26 -124°; C1-N2-C4-O5 69°; N2-C4-O5-H27 54°; C13-C14-C15-O16 75°; C14-C15-O16-H42 -51°,9.24
4,C1-N2-O3-H26 -124°; C1-N2-C4-O5 70°; N2-C4-O5-H27 53°; C13-C14-C15-O16 -60°; C14-C15-O16-H42 -68°,10.10
5,C1-N2-O3-H26 130°; C1-N2-C4-O5 64°; N2-C4-O5-H27 55°; C13-C14-C15-O16 -173°; C14-C15-O16-H42 65°,17.36

**CN(O)[C@]1(O)C[C@@H]2CNCCS[C@H]2[C@H](CO)C[C@H]1C(F)(F)F**

conformer,shape,ΔE (kJ/mol)
1,C1-N2-O3-H26 -123°; C1-N2-C4-O5 62°; N2-C4-O5-H27 58°; C13-C14-C15-O16 -67°; C14-C15-O16-H42 -88°,0.00
2,C1-N2-O3-H26 111°; C1-N2-C4-O5 62°; N2-C4-O5-H27 58°; C13-C14-C15-O16 -62°; C14-C15-O16-H42 173°,7.99
3,C1-N2-O3-H26 -74°; C1-N2-C4-O5 64°; N2-C4-O5-H27 170°; C13-C14-C15-O16 -50°; C14-C15-O16-H42 83°; hydrogen bond O3-H···O5 2.11 Å,16.16
4,C1-N2-O3-H26 116°; C1-N2-C4-O5 172°; N2-C4-O5-H27 -54°; C13-C14-C15-O16 -50°; C14-C15-O16-H42 83°; hydrogen bond O5-H···O3 2.11 Å,21.95
5,C1-N2-O3-H26 119°; C1-N2-C4-O5 -58°; N2-C4-O5-H27 -59°; C13-C14-C15-O16 174°; C14-C15-O16-H42 -70°,22.81

**CN(O)[C@]1(O)N[C@H](P(C)C)Cc2c[nH]nc21**

conformer,shape,ΔE (kJ/mol)
1,C1-N2-O3-H20 151°; C1-N2-C4-O5 -180°; N2-C4-O5-H21 69°; N6-C7-P8-C9 -44°,0.00
2,C1-N2-O3-H20 162°; C1-N2-C4-O5 65°; N2-C4-O5-H21 45°; N6-C7-P8-C9 69°; hydrogen bond O3-H···N15 2.07 Å; hydrogen bond O5-H···O3 2.08 Å,2.79
3,C1-N2-O3-H20 162°; C1-N2-C4-O5 65°; N2-C4-O5-H21 45°; N6-C7-P8-C9 -77°; hydrogen bond O3-H···N15 2.07 Å; hydrogen bond O5-H···O3 2.08 Å,2.85
4,C1-N2-O3-H20 -169°; C1-N2-C4-O5 -60°; N2-C4-O5-H21 -45°; N6-C7-P8-C9 57°; hydrogen bond O5-H···O3 2.12 Å,5.46

**CN(O)[C@]1(O)N[C@@H](P(C)C)Cc2c[nH]nc21**

conformer,shape,ΔE (kJ/mol)
1,C1-N2-O3-H20 -173°; C1-N2-C4-O5 -60°; N2-C4-O5-H21 -42°; N6-C7-P8-C9 -172°; hydrogen bond O5-H···O3 2.12 Å,0.00
2,C1-N2-O3-H20 166°; C1-N2-C4-O5 59°; N2-C4-O5-H21 50°; N6-C7-P8-C9 -55°; hydrogen bond O3-H···N15 2.13 Å; hydrogen bond O5-H···O3 2.19 Å,5.23
3,C1-N2-O3-H20 162°; C1-N2-C4-O5 -56°; N2-C4-O5-H21 95°; N6-C7-P8-C9 -172°; hydrogen bond O3-H···N6 2.03 Å,9.08
4,C1-N2-O3-H20 168°; C1-N2-C4-O5 62°; N2-C4-O5-H21 44°; N6-C7-P8-C9 -58°; hydrogen bond O3-H···N15 2.15 Å; hydrogen bond O5-H···O3 2.09 Å,10.88